Conformers of CC(=O)NC(=O)CS/C(=C\C#N)c1[nH]nnc1N (computed, gas phase, atoms numbered as in the SMILES, hydrogens last, ±0.004 eV)

conformer,shape,relative energy (eV)
1,C1-C2-N4-C5 -166°; C2-N4-C5-O6 178°; N4-C5-C7-S8 71°; C5-C7-S8-C9 58°; C7-S8-C9-C10 -114°,0.000
2,C1-C2-N4-C5 1°; C2-N4-C5-O6 -1°; N4-C5-C7-S8 163°; C5-C7-S8-C9 -63°; C7-S8-C9-C10 -62°; hydrogen bond N14-H···O6 2.20 Å,0.011
3,C1-C2-N4-C5 -1°; C2-N4-C5-O6 -1°; N4-C5-C7-S8 158°; C5-C7-S8-C9 -62°; C7-S8-C9-C10 -62°; hydrogen bond N14-H···O6 2.19 Å,0.012
4,C1-C2-N4-C5 -178°; C2-N4-C5-O6 -174°; N4-C5-C7-S8 179°; C5-C7-S8-C9 -69°; C7-S8-C9-C10 -63°; hydrogen bond N14-H···O6 2.17 Å,0.014
5,C1-C2-N4-C5 -2°; C2-N4-C5-O6 -7°; N4-C5-C7-S8 -88°; C5-C7-S8-C9 -63°; C7-S8-C9-C10 112°,0.050